Computed positions (Å) and forces (eV/Å, ±0.009), a distorted molecule. Atoms in the order of the SMILES, hydrogens last

CC(=O)[C@H]1C=C[C@H](C)C=C1

Energy above the relaxed shape: 2.011 eV

| atom | x (Å) | y (Å) | z (Å) | Fx (eV/Å) | Fy (eV/Å) | Fz (eV/Å) |
| --- | --- | --- | --- | --- | --- | --- |
| C1 | -0.056 | 0.006 | 2.690 | 0.011 | 2.075 | -0.039 |
| C2 | 1.371 | 0.277 | 2.127 | -9.275 | -4.706 | -6.233 |
| O3 | 2.294 | 0.556 | 2.680 | 7.685 | 2.840 | 4.962 |
| C4 | 1.379 | -0.053 | 0.554 | -2.067 | 2.736 | 0.292 |
| C5 | 0.558 | -1.198 | 0.050 | 5.500 | -3.309 | 4.485 |
| C6 | -0.483 | -1.219 | -0.677 | -1.592 | 0.522 | -0.927 |
| C7 | -1.012 | 0.030 | -1.176 | -1.652 | 0.259 | -2.680 |
| C8 | -1.257 | -0.109 | -2.743 | 2.793 | -1.124 | 0.140 |
| C9 | -0.172 | 1.224 | -0.909 | 1.433 | -1.491 | 1.835 |
| C10 | 0.924 | 1.269 | -0.122 | -3.079 | -5.331 | -0.907 |
| H11 | -0.043 | 0.423 | 3.690 | -0.344 | 0.389 | 0.186 |
| H12 | -0.267 | -1.043 | 2.858 | 0.002 | -0.249 | -0.702 |
| H13 | -0.826 | 0.560 | 2.022 | 1.177 | -1.270 | 1.180 |
| H14 | 2.387 | -0.121 | 0.352 | 2.303 | -0.732 | -0.596 |
| H15 | 1.012 | -2.243 | 0.464 | -1.200 | 2.316 | -1.098 |
| H16 | -0.906 | -2.153 | -0.901 | -0.802 | -0.867 | -0.500 |
| H17 | -2.047 | 0.168 | -0.842 | 0.129 | 0.284 | 0.522 |
| H18 | -1.666 | 0.807 | -3.127 | -0.147 | 0.318 | -0.372 |
| H19 | -1.903 | -0.969 | -2.977 | 0.127 | 0.423 | 0.174 |
| H20 | -0.196 | -0.339 | -3.236 | -2.260 | 0.650 | 0.811 |
| H21 | -0.481 | 2.073 | -1.369 | -0.927 | 2.532 | -1.252 |
| H22 | 1.393 | 2.101 | 0.124 | 2.186 | 3.734 | 0.717 |